# Conformers (calculated, gas phase, atoms numbered as in the SMILES, hydrogens last, ±0.004 eV)

## NN(/C=N/O)[C@]1(/C=N/O)CCc2ccccc21

conformer: shape | ΔE (eV)
1: H18-N1-N2-C3 -38°; N1-N2-C3-N4 -10°; C3-N4-O5-H21 179°; N1-N2-C6-C7 55°; N2-C6-C7-N8 -138° | 0.000
2: H18-N1-N2-C3 -93°; N1-N2-C3-N4 12°; C3-N4-O5-H21 -179°; N1-N2-C6-C7 -169°; N2-C6-C7-N8 -127° | 0.026
3: H18-N1-N2-C3 0°; N1-N2-C3-N4 -11°; C3-N4-O5-H21 178°; N1-N2-C6-C7 63°; N2-C6-C7-N8 14°; hydrogen bond N1-H···N4 2.08 Å | 0.058
4: H18-N1-N2-C3 90°; N1-N2-C3-N4 -145°; C3-N4-O5-H21 -179°; N1-N2-C6-C7 -165°; N2-C6-C7-N8 -149° | 0.097

## NN(/C=N\O)[C@]1(/C=N\O)CCc2ccccc21

1: H18-N1-N2-C3 -49°; N1-N2-C3-N4 -44°; C3-N4-O5-H21 -176°; N1-N2-C6-C7 -43°; N2-C6-C7-N8 -56°; hydrogen bond N1-H···O5 2.07 Å | 0.000
2: H18-N1-N2-C3 144°; N1-N2-C3-N4 168°; C3-N4-O5-H21 -173°; N1-N2-C6-C7 -103°; N2-C6-C7-N8 44°; hydrogen bond N1-H···O9 2.15 Å | 0.017
3: H18-N1-N2-C3 -46°; N1-N2-C3-N4 -34°; C3-N4-O5-H21 -176°; N1-N2-C6-C7 -178°; N2-C6-C7-N8 -59°; hydrogen bond N1-H···O5 2.16 Å | 0.043
4: H18-N1-N2-C3 -29°; N1-N2-C3-N4 -36°; C3-N4-O5-H21 -177°; N1-N2-C6-C7 49°; N2-C6-C7-N8 50° | 0.045

## NN(/C=N/O)CC(=O)n1ncnc1C#Cc1nn[nH]c1Cl

1: H22-N1-N2-C3 71°; N1-N2-C3-N4 -13°; C3-N4-O5-H25 179°; N1-N2-C6-C7 -67°; N2-C6-C7-O8 -6° | 0.000
2: H22-N1-N2-C3 74°; N1-N2-C3-N4 150°; C3-N4-O5-H25 175°; N1-N2-C6-C7 -68°; N2-C6-C7-O8 5° | 0.051
3: H22-N1-N2-C3 74°; N1-N2-C3-N4 150°; C3-N4-O5-H25 177°; N1-N2-C6-C7 -68°; N2-C6-C7-O8 5° | 0.052
4: H22-N1-N2-C3 71°; N1-N2-C3-N4 -13°; C3-N4-O5-H25 -177°; N1-N2-C6-C7 -66°; N2-C6-C7-O8 -7° | 0.062
5: H22-N1-N2-C3 -92°; N1-N2-C3-N4 150°; C3-N4-O5-H25 174°; N1-N2-C6-C7 -68°; N2-C6-C7-O8 13° | 0.065

## NN(/C=N/O)c1ccnnn1

1: H12-N1-N2-C3 -57°; N1-N2-C3-N4 0°; C3-N4-O5-H15 -180°; N1-N2-C6-C7 0° | 0.000
2: H12-N1-N2-C3 -121°; N1-N2-C3-N4 178°; C3-N4-O5-H15 179°; N1-N2-C6-C7 180° | 0.113
3: H12-N1-N2-C3 46°; N1-N2-C3-N4 -7°; C3-N4-O5-H15 -177°; N1-N2-C6-C7 -171°; hydrogen bond N1-H···N11 2.08 Å | 0.242

## NN(/C=N\O)c1ccnnn1

1: H12-N1-N2-C3 -50°; N1-N2-C3-N4 -38°; C3-N4-O5-H15 -176°; N1-N2-C6-C7 5°; hydrogen bond N1-H···O5 2.10 Å | 0.000
2: H12-N1-N2-C3 112°; N1-N2-C3-N4 -143°; C3-N4-O5-H15 174°; N1-N2-C6-C7 -160° | 0.065
3: H12-N1-N2-C3 149°; N1-N2-C3-N4 -30°; C3-N4-O5-H15 16°; N1-N2-C6-C7 177° | 0.179

## NN(/C=N/c1cc2ccccc2cn1)[C@H]1CCCS1

1: H20-N1-N2-C3 -43°; N1-N2-C3-N4 7°; C3-N4-C5-C6 179°; N1-N2-C15-C16 -55° | 0.000
2: H20-N1-N2-C3 62°; N1-N2-C3-N4 8°; C3-N4-C5-C6 175°; N1-N2-C15-C16 -59° | 0.003
3: H20-N1-N2-C3 68°; N1-N2-C3-N4 7°; C3-N4-C5-C6 178°; N1-N2-C15-C16 -59° | 0.004
4: H20-N1-N2-C3 -44°; N1-N2-C3-N4 9°; C3-N4-C5-C6 -177°; N1-N2-C15-C16 -60° | 0.005